Enthalpies of homolysis (calculated, gas phase, 298.15 K, some bonds left out, machine-learned potential, ±1.9 kJ/mol)

**O=C(O)C(=O)CCF**

| bond | radicals formed | enthalpy of homolysis (kJ/mol) |
| --- | --- | --- |
| C-C | O=[C]O + O=[C]CCF | 338.9 |
| C-C | [CH2]C(=O)C(=O)O + [CH2]F | 349.0 |
| C-C | O=[C]C(=O)O + [CH2]CF | 365.8 |
| C-H | O=C(O)C(=O)[CH]CF + [H] | 383.6 |
| C-H | O=C(O)C(=O)C[CH]F + [H] | 416.6 |
| C-O | O=[C]C(=O)CCF + [OH] | 451.8 |
| C-F | [CH2]CC(=O)C(=O)O + [F] | 465.6 |

**C=CC#CCCCl**

| bond | radicals formed | enthalpy of homolysis (kJ/mol) |
| --- | --- | --- |
| C-C | [CH2]C#CC=C + [CH2]Cl | 308.4 |
| C-Cl | [CH2]CC#CC=C + [Cl] | 357.0 |
| C-H | C=CC#C[CH]CCl + [H] | 359.4 |
| C-H | C=CC#CC[CH]Cl + [H] | 412.6 |
| C-H | C=[C]C#CCCCl + [H] | 421.3 |
| C-H | [CH]=CC#CCCCl + [H] | 471.9 |
| C-C | [C]#CC=C + [CH2]CCl | 511.5 |
| C-C | [CH]=C + [C]#CCCCl | 575.4 |